Bond dissociation enthalpies, calculated (isolated molecules, 298.15 K, ±0.5 kcal/mol)

CCc1cnc(SC)nc1:

bond: radicals formed | bond dissociation enthalpy (kcal/mol)
C-C: methyl radical, [CH3] + [CH2]c1cnc(SC)nc1 | 77.6
C-C: ethyl radical, [CH2]C + CSc1nc[c]cn1 | 104.9
C-S: CCc1cn[c]nc1 + C[S] | 86.5
C-S: CCc1cnc([S])nc1 + methyl radical, [CH3] | 77.0
C-H: [CH2]Cc1cnc(SC)nc1 + hydrogen atom, [H] | 101.8
C-H: C[CH]c1cnc(SC)nc1 + hydrogen atom, [H] | 87.4
C-H: CCc1[c]nc(SC)nc1 + hydrogen atom, [H] | 105.9
C-H: [CH2]Sc1ncc(CC)cn1 + hydrogen atom, [H] | 94.8

CCc1cnc([N+](=O)[O-])nc1:

C-C: methyl radical, [CH3] + [CH2]c1cnc([N+](=O)[O-])nc1 | 78.2
C-C: ethyl radical, [CH2]C + O=[N+]([O-])c1nc[c]cn1 | 106.4
C-H: [CH2]Cc1cnc([N+](=O)[O-])nc1 + hydrogen atom, [H] | 101.6
C-H: C[CH]c1cnc([N+](=O)[O-])nc1 + hydrogen atom, [H] | 87.4
C-H: CCc1[c]nc([N+](=O)[O-])nc1 + hydrogen atom, [H] | 107.6
C-N: CCc1cn[c]nc1 + O=[N+][O-] | 64.2

CCc1cncnc1:

C-C: methyl radical, [CH3] + [CH2]c1cncnc1 | 78.4
C-C: ethyl radical, [CH2]C + [c]1cncnc1 | 104.1
C-H: [CH2]Cc1cncnc1 + hydrogen atom, [H] | 102.0
C-H: C[CH]c1cncnc1 + hydrogen atom, [H] | 88.2
C-H: CCc1[c]ncnc1 + hydrogen atom, [H] | 106.0
C-H: CCc1cn[c]nc1 + hydrogen atom, [H] | 109.1

CCc1ncc(-c2ccccc2)cn1:

C-C: methyl radical, [CH3] + [CH2]c1ncc(-c2ccccc2)cn1 | 79.6
C-C: ethyl radical, [CH2]C + [c]1ncc(-c2ccccc2)cn1 | 102.0
C-C: CCc1nc[c]cn1 + phenyl radical, [c]1ccccc1 | 119.8
C-H: [CH2]Cc1ncc(-c2ccccc2)cn1 + hydrogen atom, [H] | 102.2
C-H: C[CH]c1ncc(-c2ccccc2)cn1 + hydrogen atom, [H] | 87.8
C-H: CCc1n[c]c(-c2ccccc2)cn1 + hydrogen atom, [H] | 105.6
C-H: CCc1ncc(-c2[c]cccc2)cn1 + hydrogen atom, [H] | 112.7
C-H: CCc1ncc(-c2c[c]ccc2)cn1 + hydrogen atom, [H] | 112.8
C-H: CCc1ncc(-c2cc[c]cc2)cn1 + hydrogen atom, [H] | 113.1

CCc1ncc(C#N)cn1:

C-C: methyl radical, [CH3] + [CH2]c1ncc(C#N)cn1 | 79.8
C-C: ethyl radical, [CH2]C + N#Cc1cn[c]nc1 | 103.4
C-C: CCc1nc[c]cn1 + [C]#N | 133.4
C-H: [CH2]Cc1ncc(C#N)cn1 + hydrogen atom, [H] | 102.3
C-H: C[CH]c1ncc(C#N)cn1 + hydrogen atom, [H] | 87.3
C-H: CCc1n[c]c(C#N)cn1 + hydrogen atom, [H] | 107.5

CCc1ncc(C(C)(C)C)cn1:

C-C: methyl radical, [CH3] + [CH2]c1ncc(C(C)(C)C)cn1 | 80.1
C-C: ethyl radical, [CH2]C + CC(C)(C)c1cn[c]nc1 | 101.6
C-C: CCc1nc[c]cn1 + tert-butyl radical, C[C](C)C | 100.6
C-C: CCc1ncc([C](C)C)cn1 + methyl radical, [CH3] | 76.4
C-H: [CH2]Cc1ncc(C(C)(C)C)cn1 + hydrogen atom, [H] | 102.2
C-H: C[CH]c1ncc(C(C)(C)C)cn1 + hydrogen atom, [H] | 88.3
C-H: CCc1n[c]c(C(C)(C)C)cn1 + hydrogen atom, [H] | 104.9
C-H: [CH2]C(C)(C)c1cnc(CC)nc1 + hydrogen atom, [H] | 102.5

CCc1ncc(C(C)C)cn1:

C-C: methyl radical, [CH3] + [CH2]c1ncc(C(C)C)cn1 | 80.1
C-C: ethyl radical, [CH2]C + CC(C)c1cn[c]nc1 | 101.6
C-C: CCc1nc[c]cn1 + isopropyl radical, C[CH]C | 102.8
C-C: C[CH]c1cnc(CC)nc1 + methyl radical, [CH3] | 77.1
C-H: [CH2]Cc1ncc(C(C)C)cn1 + hydrogen atom, [H] | 102.2
C-H: C[CH]c1ncc(C(C)C)cn1 + hydrogen atom, [H] | 88.3
C-H: CCc1n[c]c(C(C)C)cn1 + hydrogen atom, [H] | 104.9
C-H: CCc1ncc([C](C)C)cn1 + hydrogen atom, [H] | 87.1
C-H: [CH2]C(C)c1cnc(CC)nc1 + hydrogen atom, [H] | 101.7

CCc1ncc(C(F)(F)F)cn1:

C-C: methyl radical, [CH3] + [CH2]c1ncc(C(F)(F)F)cn1 | 80.5
C-C: ethyl radical, [CH2]C + FC(F)(F)c1cn[c]nc1 | 102.9
C-C: CCc1nc[c]cn1 + F[C](F)F | 110.2
C-F: CCc1ncc([C](F)F)cn1 + fluorine atom, [F] | 119.5
C-H: [CH2]Cc1ncc(C(F)(F)F)cn1 + hydrogen atom, [H] | 102.3
C-H: C[CH]c1ncc(C(F)(F)F)cn1 + hydrogen atom, [H] | 88.2
C-H: CCc1n[c]c(C(F)(F)F)cn1 + hydrogen atom, [H] | 106.8